## Computed reaction enthalpies from bond strengths (gas phase, 298.15 K, bond dissociation enthalpies in kJ/mol, from a machine-learned potential, ±2 kJ/mol)

FC(F)c1ccc(C2CCC2)[nH]1 + N (ammonia) → NC(F)F + c1c[nH]c(C2CCC2)c1
Broken: C-C in FC(F)c1ccc(C2CCC2)[nH]1 479.0, N-H in N (ammonia) 448.6
Formed: C-N in NC(F)F 418.8, C-H in c1c[nH]c(C2CCC2)c1 500.0
ΔH = 927.6 - 918.8 = 8.8 kJ/mol